# Electron affinities of radicals (computed, gas phase, 298.15 K, ±0.5 kcal/mol)

radical: anion, electron affinity (kcal/mol)
[O]CC1C=CCC=C1: [O-]CC1C=CCC=C1, 46.7
[CH2]C(=O)ON=CB(O)O: [CH2-]C(=O)ON=CB(O)O, 52.9
CC(=O)ON=CB([O])O: CC(=O)ON=CB([O-])O, 86.6
C=CC([NH])CC(C=C)Cc1ccccc1: C=CC([NH-])CC(C=C)Cc1ccccc1, 31.0